A distorted molecule: calculated positions (Å) and forces (eV/Å, ±0.009); atoms in the order of the SMILES, hydrogens last

CN(C)/C=N\Cc1ccc(F)cc1

Energy above the relaxed shape: 0.37 eV

atom,x (Å),y (Å),z (Å),Fx (eV/Å),Fy (eV/Å),Fz (eV/Å)
C1,0.54,3.71,-0.43,0.57,-1.32,-1.00
N2,0.16,2.30,-0.46,-1.09,0.15,1.26
C3,1.15,1.38,-0.91,-0.12,-0.73,-0.64
C4,-1.11,1.96,-0.02,1.47,-0.79,-1.03
N5,-1.80,0.90,-0.09,-0.24,-0.88,-0.40
C6,-1.37,-0.27,-0.86,-0.91,-0.21,0.15
C7,-0.71,-1.34,-0.03,0.47,0.39,1.69
C8,-0.56,-1.16,1.38,0.76,-2.19,-1.59
C9,0.11,-2.17,2.14,-1.75,2.94,0.01
C10,0.58,-3.23,1.50,1.41,-2.56,-0.54
F11,1.24,-4.21,2.22,-0.34,0.52,-0.35
C12,0.48,-3.43,0.13,-0.38,0.53,-0.18
C13,-0.18,-2.49,-0.64,0.09,0.45,1.05
H14,0.68,3.96,-1.49,0.02,0.74,0.32
H15,1.48,3.88,0.11,-0.17,-0.07,-0.03
H16,-0.26,4.25,0.02,-0.46,0.68,0.14
H17,1.17,1.33,-2.01,0.02,-0.32,0.25
H18,2.12,1.72,-0.61,0.75,0.41,0.31
H19,1.03,0.38,-0.45,-0.16,0.40,-0.35
H20,-1.59,2.77,0.44,-0.56,1.29,0.79
H21,-2.27,-0.75,-1.30,0.12,0.41,0.28
H22,-0.76,-0.04,-1.72,0.46,0.22,-0.30
H23,-0.98,-0.31,1.83,-0.30,0.79,0.47
H24,0.19,-2.04,3.20,0.19,-0.18,0.28
H25,0.92,-4.29,-0.34,0.23,-0.49,0.00
H26,-0.25,-2.59,-1.70,-0.06,-0.18,-0.59